# Calculated conformers (isolated molecules, atoms numbered as in the SMILES, hydrogens last, ±0.1 kcal/mol)

## C[P@](CS(C)(=O)=O)[C@]1(Cl)CC[C@H](C(=O)O)Cc2[nH]nnc21

conformer: shape | relative energy (kcal/mol)
- 1: C1-P2-C3-S4 95°; P2-C3-S4-C5 67°; C1-P2-C8-Cl9 55°; C11-C12-C13-O14 -142°; C12-C13-O15-H35 178° | 0.00
- 2: C1-P2-C3-S4 171°; P2-C3-S4-C5 -46°; C1-P2-C8-Cl9 -59°; C11-C12-C13-O14 -143°; C12-C13-O15-H35 -173° | 3.22
- 3: C1-P2-C3-S4 91°; P2-C3-S4-C5 65°; C1-P2-C8-Cl9 172°; C11-C12-C13-O14 -142°; C12-C13-O15-H35 177° | 3.38
- 4: C1-P2-C3-S4 142°; P2-C3-S4-C5 -179°; C1-P2-C8-Cl9 -62°; C11-C12-C13-O14 -131°; C12-C13-O15-H35 -179° | 4.08
- 5: C1-P2-C3-S4 99°; P2-C3-S4-C5 -169°; C1-P2-C8-Cl9 -64°; C11-C12-C13-O14 -141°; C12-C13-O15-H35 178° | 4.20

## C[P@](CS(C)(=O)=O)[C@]1(Cl)CC[C@@H](C(=O)O)Cc2[nH]nnc21

- 1: C1-P2-C3-S4 94°; P2-C3-S4-C5 68°; C1-P2-C8-Cl9 56°; C11-C12-C13-O14 8°; C12-C13-O15-H35 -180° | 0.00
- 2: C1-P2-C3-S4 94°; P2-C3-S4-C5 68°; C1-P2-C8-Cl9 56°; C11-C12-C13-O14 -102°; C12-C13-O15-H35 -178° | 0.45
- 3: C1-P2-C3-S4 93°; P2-C3-S4-C5 70°; C1-P2-C8-Cl9 59°; C11-C12-C13-O14 101°; C12-C13-O15-H35 177° | 2.40
- 4: C1-P2-C3-S4 179°; P2-C3-S4-C5 -50°; C1-P2-C8-Cl9 -52°; C11-C12-C13-O14 0°; C12-C13-O15-H35 179° | 3.27
- 5: C1-P2-C3-S4 149°; P2-C3-S4-C5 -59°; C1-P2-C8-Cl9 -62°; C11-C12-C13-O14 11°; C12-C13-O15-H35 -179° | 3.44

## C[P@](CS(C)(=O)=O)[C@@]1(Cl)CC[C@H](C(=O)O)Cc2[nH]nnc21

- 1: C1-P2-C3-S4 93°; P2-C3-S4-C5 68°; C1-P2-C8-Cl9 170°; C11-C12-C13-O14 -112°; C12-C13-O15-H35 -179° | 0.00
- 2: C1-P2-C3-S4 94°; P2-C3-S4-C5 67°; C1-P2-C8-Cl9 -73°; C11-C12-C13-O14 -11°; C12-C13-O15-H35 180° | 0.59
- 3: C1-P2-C3-S4 -173°; P2-C3-S4-C5 -52°; C1-P2-C8-Cl9 -60°; C11-C12-C13-O14 -114°; C12-C13-O15-H35 -179° | 0.81
- 4: C1-P2-C3-S4 89°; P2-C3-S4-C5 68°; C1-P2-C8-Cl9 55°; C11-C12-C13-O14 -142°; C12-C13-O15-H35 178° | 1.36
- 5: C1-P2-C3-S4 87°; P2-C3-S4-C5 -175°; C1-P2-C8-Cl9 167°; C11-C12-C13-O14 -121°; C12-C13-O15-H35 -179° | 1.40

## C[P@](CS(C)(=O)=O)[C@H]1C[C@@H](N(CBr)[C@@H]2CCCCN2)C[C@H](O)[C@H]1Cl

- 1: C1-P2-C3-S4 -63°; P2-C3-S4-C5 172°; C1-P2-C8-C9 -108°; C9-C10-N11-C12 81°; C10-N11-C12-Br13 89°; P2 on C8 equatorial; N11 on C10 equatorial; O22 on C21 axial; Cl24 on C23 axial; N11 on C14 equatorial; hydrogen bond O22-H···O7 2.07 Å | 0.00
- 2: C1-P2-C3-S4 -66°; P2-C3-S4-C5 169°; C1-P2-C8-C9 176°; C9-C10-N11-C12 -135°; C10-N11-C12-Br13 -71°; P2 on C8 equatorial; N11 on C10 equatorial; O22 on C21 axial; Cl24 on C23 axial; N11 on C14 equatorial | 0.27
- 3: C1-P2-C3-S4 87°; P2-C3-S4-C5 67°; C1-P2-C8-C9 -176°; C9-C10-N11-C12 -43°; C10-N11-C12-Br13 -64° | 6.73
- 4: C1-P2-C3-S4 -38°; P2-C3-S4-C5 -173°; C1-P2-C8-C9 -179°; C9-C10-N11-C12 -178°; C10-N11-C12-Br13 -106°; P2 on C8 equatorial; N11 on C10 equatorial; O22 on C21 axial; Cl24 on C23 axial; N11 on C14 equatorial | 7.09
- 5: C1-P2-C3-S4 -65°; P2-C3-S4-C5 169°; C1-P2-C8-C9 177°; C9-C10-N11-C12 -160°; C10-N11-C12-Br13 -89° | 8.00

## C[P@](CS(C)(=O)=O)c1cccc(S)c1

- 1: C1-P2-C3-S4 84°; P2-C3-S4-C5 66°; C1-P2-C8-C9 46°; C11-C12-S13-H26 -180° | 0.00
- 2: C1-P2-C3-S4 85°; P2-C3-S4-C5 67°; C1-P2-C8-C9 -132°; C11-C12-S13-H26 -180° | 0.04
- 3: C1-P2-C3-S4 85°; P2-C3-S4-C5 66°; C1-P2-C8-C9 46°; C11-C12-S13-H26 1° | 0.06
- 4: C1-P2-C3-S4 85°; P2-C3-S4-C5 66°; C1-P2-C8-C9 -138°; C11-C12-S13-H26 177° | 0.06
- 5: C1-P2-C3-S4 85°; P2-C3-S4-C5 66°; C1-P2-C8-C9 -136°; C11-C12-S13-H26 -6° | 0.11

## C[P@](CS(C)(=O)=O)n1cc(/C=C\c2nnc[nH]2)nn1

- 1: C1-P2-C3-S4 89°; P2-C3-S4-C5 74°; C1-P2-N8-C9 -131°; C9-C10-C11-C12 -179°; C11-C12-C13-N14 180°; hydrogen bond N17-H···N18 1.88 Å | 0.00
- 2: C1-P2-C3-S4 174°; P2-C3-S4-C5 164°; C1-P2-N8-C9 -141°; C9-C10-C11-C12 -179°; C11-C12-C13-N14 179°; hydrogen bond N17-H···N18 1.87 Å | 0.17
- 3: C1-P2-C3-S4 176°; P2-C3-S4-C5 -72°; C1-P2-N8-C9 -142°; C9-C10-C11-C12 178°; C11-C12-C13-N14 -178°; hydrogen bond N17-H···N18 1.87 Å | 0.46
- 4: C1-P2-C3-S4 89°; P2-C3-S4-C5 -170°; C1-P2-N8-C9 -131°; C9-C10-C11-C12 179°; C11-C12-C13-N14 -179°; hydrogen bond N17-H···N18 1.87 Å | 0.50